A molecule relaxed and distorted: calculated positions (Å); atoms in the order of the SMILES, hydrogens last

C#CC[C@H]1C=C[C@H](C#C)C=C1

Relaxed:
atom,x (Å),y (Å),z (Å)
C1,0.051,1.234,-4.044
C2,-0.551,1.010,-3.024
C3,-1.248,0.703,-1.777
C4,-0.462,-0.286,-0.889
C5,0.859,0.289,-0.481
C6,1.248,0.444,0.783
C7,0.405,0.053,1.968
C8,1.137,-0.873,2.843
C9,1.738,-1.639,3.553
C10,-0.917,-0.538,1.558
C11,-1.294,-0.686,0.289
H12,0.572,1.441,-4.945
H13,-2.225,0.278,-2.008
H14,-1.419,1.624,-1.216
H15,-0.279,-1.174,-1.505
H16,1.519,0.596,-1.283
H17,2.220,0.866,1.004
H18,0.209,0.954,2.562
H19,2.269,-2.315,4.177
H20,-1.570,-0.858,2.360
H21,-2.263,-1.122,0.075

9.954 eV higher:
atom,x (Å),y (Å),z (Å)
C1,-0.050,1.175,-4.020
C2,-0.413,1.027,-3.019
C3,-1.029,0.612,-1.734
C4,-0.547,-0.307,-0.991
C5,1.271,0.236,-0.476
C6,1.136,0.382,0.744
C7,0.457,0.182,1.982
C8,0.977,-1.038,2.784
C9,1.715,-1.630,3.488
C10,-0.824,-0.422,1.594
C11,-1.309,-0.919,0.522
H12,0.552,1.405,-4.991
H13,-2.172,0.135,-1.820
H14,-1.380,1.663,-1.206
H15,-0.165,-1.134,-1.590
H16,1.614,0.409,-1.368
H17,2.201,0.834,1.101
H18,0.303,1.104,2.630
H19,2.301,-2.221,3.997
H20,-1.584,-0.809,2.495
H21,-2.335,-1.031,0.133